Computed geometry (isolated molecules, Å, at the energy minimum):

12
C3H4N4O
H -2.91 -1.55 -2.26
O -2.19 -1.91 -1.73
N 1.22 -0.36 0.91
C 0.19 -0.02 0.14
H 2.48 0.90 1.91
C -0.59 -1.07 -0.50
H 1.11 2.87 0.96
C 0.93 1.83 0.78
N -1.59 -0.75 -1.23
H -0.31 -2.10 -0.33
N 1.68 0.84 1.31
N -0.02 1.32 0.03

Structure: O/N=C/c1nc[nH]n1